Electron affinities of radicals, calculated (gas phase, 298.15 K, ±0.6 kcal/mol)

radical	anion	electron affinity (kcal/mol)
C[CH]C(=O)c1cccc(C2CC2)c1	C[CH-]C(=O)c1cccc(C2CC2)c1	43.5
C[CH]C(=O)c1cccc(C=O)c1	C[CH-]C(=O)c1cccc(C=O)c1	50.6